Effects of one substituent (calculated, isolated molecules, 298.15 K, ±0.03 eV)

Bond dissociation enthalpy:

| substituent | molecule | product | bond dissociation enthalpy (eV) |
| --- | --- | --- | --- |
| phenyl | COc1cccc(C(=O)NCc2ccccc2)c1 | COc1cc[c]c(C(=O)NCc2ccccc2)c1 + [H] | 4.846 |
| cyclopropyl | COc1cccc(C(=O)NCC2CC2)c1 | COc1cc[c]c(C(=O)NCC2CC2)c1 + [H] | 4.839 |
| ethynyl | C#CCNC(=O)c1cccc(OC)c1 | C#CCNC(=O)c1[c]ccc(OC)c1 + [H] | 4.856 |
| ethyl | CCCNC(=O)c1cccc(OC)c1 | CCCNC(=O)c1[c]ccc(OC)c1 + [H] | 4.842 |
| dimethylamino | COc1cccc(C(=O)NCN(C)C)c1 | COc1cc[c]c(C(=O)NCN(C)C)c1 + [H] | 4.841 |
| tert-butyl | COc1cccc(C(=O)NCC(C)(C)C)c1 | COc1cc[c]c(C(=O)NCC(C)(C)C)c1 + [H] | 4.837 |
| methoxycarbonyl | COC(=O)CNC(=O)c1cccc(OC)c1 | COC(=O)CNC(=O)c1[c]ccc(OC)c1 + [H] | 4.866 |
| fluoro | COc1cccc(C(=O)NCF)c1 | COc1cc[c]c(C(=O)NCF)c1 + [H] | 4.841 |
| methylsulfonyl | COc1cccc(C(=O)NCS(C)(=O)=O)c1 | COc1cc[c]c(C(=O)NCS(C)(=O)=O)c1 + [H] | 4.860 |
| mercapto | COc1cccc(C(=O)NCS)c1 | COc1cc[c]c(C(=O)NCS)c1 + [H] | 4.859 |
| methyl | CCNC(=O)c1cccc(OC)c1 | CCNC(=O)c1[c]ccc(OC)c1 + [H] | 4.843 |
| amino | COc1cccc(C(=O)NCN)c1 | COc1cc[c]c(C(=O)NCN)c1 + [H] | 4.848 |

| substituent | molecule | product | bond dissociation enthalpy (eV) |
| --- | --- | --- | --- |
| 4-chlorophenyl | Clc1ccc([SiH2]Cc2cccs2)cc1 | Clc1ccc([SiH]Cc2cccs2)cc1 + [H] | 3.994 |
| H | [SiH3]Cc1cccs1 | [SiH2]Cc1cccs1 + [H] | 3.996 |
| oxiranyl | c1csc(C[SiH2]C2CO2)c1 | c1csc(C[SiH]C2CO2)c1 + [H] | 4.041 |
| dihydroxyboryl | OB(O)[SiH2]Cc1cccs1 | OB(O)[SiH]Cc1cccs1 + [H] | 3.912 |
| cyanomethyl | N#CC[SiH2]Cc1cccs1 | N#CC[SiH]Cc1cccs1 + [H] | 4.044 |
| isopropenyl | C=C(C)[SiH2]Cc1cccs1 | C=C(C)[SiH]Cc1cccs1 + [H] | 3.999 |
| carboxy | O=C(O)[SiH2]Cc1cccs1 | O=C(O)[SiH]Cc1cccs1 + [H] | 3.934 |

Proton affinity:

| substituent | molecule | product | proton affinity (eV) |
| --- | --- | --- | --- |
| methoxy | COc1ccc2ccc([N+](=O)[O-])nc2c1 | COc1ccc2ccc([N+](=O)[O-])[nH+]c2c1 | 9.522 |
| ethyl | CCc1ccc2ccc([N+](=O)[O-])nc2c1 | CCc1ccc2ccc([N+](=O)[O-])[nH+]c2c1 | 9.470 |
| cyano | N#Cc1ccc2ccc([N+](=O)[O-])nc2c1 | N#Cc1ccc2ccc([N+](=O)[O-])[nH+]c2c1 | 8.926 |
| amino | Nc1ccc2ccc([N+](=O)[O-])nc2c1 | Nc1ccc2ccc([N+](=O)[O-])[nH+]c2c1 | 9.714 |
| tert-butyl | CC(C)(C)c1ccc2ccc([N+](=O)[O-])nc2c1 | CC(C)(C)c1ccc2ccc([N+](=O)[O-])[nH+]c2c1 | 9.510 |
| carboxy | O=C(O)c1ccc2ccc([N+](=O)[O-])nc2c1 | O=C(O)c1ccc2ccc([N+](=O)[O-])[nH+]c2c1 | 9.168 |
| methylthio | CSc1ccc2ccc([N+](=O)[O-])nc2c1 | CSc1ccc2ccc([N+](=O)[O-])[nH+]c2c1 | 9.503 |
| methylsulfonyl | CS(=O)(=O)c1ccc2ccc([N+](=O)[O-])nc2c1 | CS(=O)(=O)c1ccc2ccc([N+](=O)[O-])[nH+]c2c1 | 9.062 |
| methyl | Cc1ccc2ccc([N+](=O)[O-])nc2c1 | Cc1ccc2ccc([N+](=O)[O-])[nH+]c2c1 | 9.441 |
| aminomethyl | NCc1ccc2ccc([N+](=O)[O-])nc2c1 | NCc1ccc2ccc([N+](=O)[O-])[nH+]c2c1 | 9.537 |
| isopropyl | CC(C)c1ccc2ccc([N+](=O)[O-])nc2c1 | CC(C)c1ccc2ccc([N+](=O)[O-])[nH+]c2c1 | 9.484 |
| hydroxy | O=[N+]([O-])c1ccc2ccc(O)cc2n1 | O=[N+]([O-])c1ccc2ccc(O)cc2[nH+]1 | 9.416 |